Geometry of Clc1ccc(-c2cnc[nH]2)cc1, C9H7ClN2, computed (isolated molecules, Å, at the energy minimum):

Rotational constants (GHz): 3.596, 0.353, 0.325

19
Clc1ccc(-c2cnc[nH]2)cc1 C9H7ClN2
C 1.149 -1.247 1.876
H -2.136 -2.072 1.988
H 2.053 0.028 0.425
H -2.177 -0.542 0.044
Cl -0.007 -2.896 3.672
H -1.720 0.116 -2.417
H 2.074 -1.456 2.393
C -0.103 0.745 -1.064
H 1.018 3.232 -2.804
N -0.543 1.802 -3.018
C -0.912 0.782 -2.173
C -0.030 -1.842 2.301
C -0.069 -0.137 0.096
C -1.228 -1.603 1.640
C 1.124 -0.402 0.774
N 0.792 1.776 -1.254
C 0.476 2.380 -2.430
C -1.243 -0.749 0.547
H 1.483 2.085 -0.595